A relaxed molecule, calculated positions (Å). Atoms in no particular order

14
C4H8O2
O 1.40 0.46 -1.30
C -0.22 -0.43 0.15
H 1.38 -0.65 1.66
H 0.98 1.04 1.22
C 0.23 -0.35 -1.32
O 2.09 -0.06 -0.13
H -1.19 1.50 0.16
H -2.30 0.14 -0.03
C 1.07 0.01 0.86
C -1.40 0.47 0.47
H -0.48 0.16 -1.96
H -0.46 -1.46 0.40
H -1.60 0.49 1.55
H 0.47 -1.33 -1.72

Bonds of each atom but hydrogen, with their lengths:
O1: C5 1.42, O6 1.45
C2: C5 1.54, C9 1.54, C10 1.52, H12 1.09
C5: O1 1.42, C2 1.54, H11 1.08, H14 1.09
O6: O1 1.45, C9 1.42
C9: C2 1.54, H3 1.08, H4 1.09, O6 1.42
C10: C2 1.52, H7 1.10, H8 1.08, H13 1.10

SMILES: CC1COOC1

Atoms in the order of the SMILES: C10, C2, C9, O6, O1, C5